Effects of one substituent (computed, isolated molecules, 298.15 K, machine-learned potential, ±2 kJ/mol)

**Bond dissociation enthalpy**

substituent: molecule; product; bond dissociation enthalpy (kJ/mol)
phenoxy: FC(F)(F)C(Cl)CCOc1ccccc1; FC(F)(F)[CH]Cl + [CH2]COc1ccccc1; 384
bromo: FC(F)(F)C(Cl)CCBr; FC(F)(F)[CH]Cl + [CH2]CBr; 368
acetoxy: CC(=O)OCCC(Cl)C(F)(F)F; [CH2]COC(C)=O + FC(F)(F)[CH]Cl; 382
acetyl: CC(=O)CCC(Cl)C(F)(F)F; [CH2]CC(C)=O + FC(F)(F)[CH]Cl; 381
H: CCC(Cl)C(F)(F)F; [CH2]C + FC(F)(F)[CH]Cl; 376
4-methylphenyl: Cc1ccc(CCC(Cl)C(F)(F)F)cc1; [CH2]Cc1ccc(C)cc1 + FC(F)(F)[CH]Cl; 385

substituent: molecule; product; bond dissociation enthalpy (kJ/mol)
4-fluorophenyl: O=CC(Cc1ccc(F)cc1)C(=O)O; O=CC([CH]c1ccc(F)cc1)C(=O)O + [H]; 378
dihydroxyboryl: O=CC(CB(O)O)C(=O)O; O=CC([CH]B(O)O)C(=O)O + [H]; 409
H: CC(C=O)C(=O)O; [CH2]C(C=O)C(=O)O + [H]; 431
isopropyl: CC(C)CC(C=O)C(=O)O; CC(C)[CH]C(C=O)C(=O)O + [H]; 415
4-cyanophenyl: N#Cc1ccc(CC(C=O)C(=O)O)cc1; N#Cc1ccc([CH]C(C=O)C(=O)O)cc1 + [H]; 377
propynyl: CC#CCC(C=O)C(=O)O; CC#C[CH]C(C=O)C(=O)O + [H]; 374
chloromethyl: O=CC(CCCl)C(=O)O; O=CC([CH]CCl)C(=O)O + [H]; 424
propargyl: C#CCCC(C=O)C(=O)O; C#CC[CH]C(C=O)C(=O)O + [H]; 422

**Deprotonation enthalpy**

substituent: molecule; product; deprotonation enthalpy (kJ/mol)
tert-butyl: CC(C)(C)c1cccc(NCC=O)c1; CC(C)(C)c1cccc(N[CH-]C=O)c1; 1472
fluoro: O=CCNc1cccc(F)c1; O=C[CH-]Nc1cccc(F)c1; 1459
acetoxy: CC(=O)Oc1cccc(NCC=O)c1; CC(=O)Oc1cccc(N[CH-]C=O)c1; 1462
methylthio: CSc1cccc(NCC=O)c1; CSc1cccc(N[CH-]C=O)c1; 1465
cyano: N#Cc1cccc(NCC=O)c1; N#Cc1cccc(N[CH-]C=O)c1; 1439
vinyl: C=Cc1cccc(NCC=O)c1; C=Cc1cccc(N[CH-]C=O)c1; 1466
benzyl: O=CCNc1cccc(Cc2ccccc2)c1; O=C[CH-]Nc1cccc(Cc2ccccc2)c1; 1471
amino: Nc1cccc(NCC=O)c1; Nc1cccc(N[CH-]C=O)c1; 1475